# Computed conformers (gas phase, atoms numbered as in the SMILES, hydrogens last, machine-learned potential, ±0.1 kcal/mol)

## CO/C=C/C=C\C=C/c1ccco1

| conformer | shape | ΔE (kcal/mol) |
| --- | --- | --- |
| 1 | C1-O2-C3-C4 -1°; C3-C4-C5-C6 179°; C5-C6-C7-C8 179°; C7-C8-C9-C10 179° | 0.00 |
| 2 | C1-O2-C3-C4 0°; C3-C4-C5-C6 178°; C5-C6-C7-C8 171°; C7-C8-C9-C10 -22° | 0.65 |
| 3 | C1-O2-C3-C4 -172°; C3-C4-C5-C6 -179°; C5-C6-C7-C8 178°; C7-C8-C9-C10 180° | 1.94 |
| 4 | C1-O2-C3-C4 178°; C3-C4-C5-C6 -179°; C5-C6-C7-C8 -171°; C7-C8-C9-C10 22° | 2.63 |
| 5 | C1-O2-C3-C4 2°; C3-C4-C5-C6 41°; C5-C6-C7-C8 -171°; C7-C8-C9-C10 -178° | 3.15 |

## CO/C=C/C=C/C=C\c1ccncc1

| conformer | shape | ΔE (kcal/mol) |
| --- | --- | --- |
| 1 | C1-O2-C3-C4 -1°; C3-C4-C5-C6 179°; C5-C6-C7-C8 -178°; C7-C8-C9-C10 -142° | 0.00 |
| 2 | C1-O2-C3-C4 -177°; C3-C4-C5-C6 180°; C5-C6-C7-C8 -177°; C7-C8-C9-C10 -144° | 1.94 |
| 3 | C1-O2-C3-C4 0°; C3-C4-C5-C6 -179°; C5-C6-C7-C8 -36°; C7-C8-C9-C10 141° | 3.93 |

## CO/C=C/C=C\C=C/c1ccncc1

| conformer | shape | ΔE (kcal/mol) |
| --- | --- | --- |
| 1 | C1-O2-C3-C4 0°; C3-C4-C5-C6 -179°; C5-C6-C7-C8 -174°; C7-C8-C9-C10 -145° | 0.00 |
| 2 | C1-O2-C3-C4 3°; C3-C4-C5-C6 174°; C5-C6-C7-C8 -45°; C7-C8-C9-C10 154° | 1.33 |
| 3 | C1-O2-C3-C4 -175°; C3-C4-C5-C6 -179°; C5-C6-C7-C8 -173°; C7-C8-C9-C10 -143° | 1.91 |
| 4 | C1-O2-C3-C4 2°; C3-C4-C5-C6 37°; C5-C6-C7-C8 -167°; C7-C8-C9-C10 33° | 2.61 |

## CO/C=C/C=C\C=C\c1ccncc1

| conformer | shape | ΔE (kcal/mol) |
| --- | --- | --- |
| 1 | C1-O2-C3-C4 0°; C3-C4-C5-C6 180°; C5-C6-C7-C8 -179°; C7-C8-C9-C10 3° | 0.00 |
| 2 | C1-O2-C3-C4 -180°; C3-C4-C5-C6 -180°; C5-C6-C7-C8 180°; C7-C8-C9-C10 -4° | 1.88 |
| 3 | C1-O2-C3-C4 1°; C3-C4-C5-C6 42°; C5-C6-C7-C8 -174°; C7-C8-C9-C10 -3° | 3.13 |
| 4 | C1-O2-C3-C4 0°; C3-C4-C5-C6 179°; C5-C6-C7-C8 -38°; C7-C8-C9-C10 166° | 3.21 |

## COC/C=C/C=C/C=C/Br

| conformer | shape | ΔE (kcal/mol) |
| --- | --- | --- |
| 1 | C1-O2-C3-C4 180°; O2-C3-C4-C5 0°; C4-C5-C6-C7 180°; C6-C7-C8-C9 180° | 0.00 |
| 2 | C1-O2-C3-C4 70°; O2-C3-C4-C5 -123°; C4-C5-C6-C7 -180°; C6-C7-C8-C9 180° | 0.12 |
| 3 | C1-O2-C3-C4 -81°; O2-C3-C4-C5 -11°; C4-C5-C6-C7 -179°; C6-C7-C8-C9 180° | 0.64 |
| 4 | C1-O2-C3-C4 75°; O2-C3-C4-C5 119°; C4-C5-C6-C7 -179°; C6-C7-C8-C9 -180° | 1.59 |
| 5 | C1-O2-C3-C4 -180°; O2-C3-C4-C5 2°; C4-C5-C6-C7 -179°; C6-C7-C8-C9 33° | 3.10 |

## COC/C=C/C=C/C=C\Br

| conformer | shape | ΔE (kcal/mol) |
| --- | --- | --- |
| 1 | C1-O2-C3-C4 -180°; O2-C3-C4-C5 0°; C4-C5-C6-C7 180°; C6-C7-C8-C9 -180° | 0.00 |
| 2 | C1-O2-C3-C4 -70°; O2-C3-C4-C5 123°; C4-C5-C6-C7 180°; C6-C7-C8-C9 180° | 0.01 |
| 3 | C1-O2-C3-C4 177°; O2-C3-C4-C5 127°; C4-C5-C6-C7 -180°; C6-C7-C8-C9 180° | 0.32 |
| 4 | C1-O2-C3-C4 -81°; O2-C3-C4-C5 -10°; C4-C5-C6-C7 -179°; C6-C7-C8-C9 180° | 0.59 |
| 5 | C1-O2-C3-C4 77°; O2-C3-C4-C5 121°; C4-C5-C6-C7 -179°; C6-C7-C8-C9 -178° | 1.56 |